Distorted molecules: calculated positions (Å) and forces (meV/Å, ±9); atoms in the order of the SMILES, hydrogens last

**O=C(O)C[C@@H](O)CC(=O)CCc1ccccc1**

Energy above the relaxed shape: 7375 meV

{"atoms": ["O", "C", "O", "C", "C", "O", "C", "C", "O", "C", "C", "C", "C", "C", "C", "C", "C", "H", "H", "H", "H", "H", "H", "H", "H", "H", "H", "H", "H", "H", "H", "H", "H"],
 "positions": [[-0.603, 0.292, 3.153], [-0.304, -0.763, 2.73], [0.909, -1.26, 2.753], [-1.33, -1.799, 2.204], [-1.182, -1.909, 0.554], [-1.901, -2.933, 0.302], [-1.575, -0.494, 0.065], [-1.398, -0.393, -1.407], [-1.272, -1.567, -2.122], [-1.441, 0.942, -2.073], [-0.076, 1.108, -2.432], [1.002, 1.272, -1.299], [1.739, 0.095, -1.22], [2.585, 0.28, -0.191], [2.586, 1.288, 0.929], [1.676, 2.373, 0.722], [1.004, 2.281, -0.481], [1.586, -0.503, 3.138], [-2.23, -1.608, 2.472], [-1.036, -2.868, 2.642], [-0.171, -2.081, 0.396], [-1.769, -3.003, -0.729], [-2.642, -0.334, 0.268], [-0.934, 0.071, 0.51], [-2.075, 0.781, -3.004], [-1.807, 1.631, -1.381], [0.365, 0.602, -3.343], [-0.026, 2.322, -3.054], [1.688, -0.577, -1.837], [3.331, -0.556, 0.257], [3.233, 1.352, 1.763], [1.686, 3.227, 1.178], [0.282, 3.1, -0.604]],
 "forces": [[-465.0, 2834.0, 701.0], [-1996.0, -2931.0, -144.0], [4024.0, 1976.0, 1070.0], [8327.0, -2968.0, -2266.0], [685.0, 4754.0, 5954.0], [-2970.0, -4271.0, -5640.0], [-3143.0, -5251.0, -3307.0], [-793.0, -6415.0, -2958.0], [-450.0, 6050.0, 3362.0], [-2189.0, -3720.0, -1621.0], [5093.0, 6897.0, -3908.0], [-3475.0, -4255.0, -5394.0], [1155.0, 9039.0, 7224.0], [4673.0, -2835.0, 6954.0], [-2838.0, 1073.0, -3825.0], [2728.0, -6423.0, -3051.0], [-2012.0, 4254.0, 2603.0], [-2685.0, -2590.0, -1438.0], [-5901.0, 1654.0, 1590.0], [-525.0, 2266.0, -1060.0], [2260.0, 28.0, -605.0], [-854.0, -318.0, 2404.0], [306.0, 435.0, 262.0], [3290.0, 4341.0, 2862.0], [554.0, 660.0, 1225.0], [-633.0, 1400.0, 778.0], [-958.0, -389.0, 1501.0], [-225.0, -2932.0, 1748.0], [-337.0, -7189.0, -6183.0], [-1547.0, 1410.0, -1929.0], [860.0, -743.0, 423.0], [-180.0, 4471.0, 3279.0], [222.0, -309.0, -611.0]]}

**COC(=O)[C@@H](N)C(=O)NCc1ccc(OC)cc1**

Energy above the relaxed shape: 871 meV

{"atoms": ["C", "O", "C", "O", "C", "N", "C", "O", "N", "C", "C", "C", "C", "C", "O", "C", "C", "C", "H", "H", "H", "H", "H", "H", "H", "H", "H", "H", "H", "H", "H", "H", "H", "H"],
 "positions": [[1.271, -0.006, 2.135], [0.866, 1.253, 1.576], [1.756, 1.812, 0.743], [2.859, 1.378, 0.544], [1.182, 3.065, 0.084], [1.979, 3.873, -0.709], [0.059, 2.601, -0.856], [0.259, 2.468, -2.049], [-1.126, 2.338, -0.25], [-2.075, 1.434, -0.897], [-1.714, -0.001, -0.617], [-0.742, -0.648, -1.373], [-0.318, -1.938, -1.056], [-0.876, -2.595, 0.038], [-0.534, -3.847, 0.44], [0.445, -4.521, -0.328], [-1.859, -1.96, 0.8], [-2.268, -0.68, 0.471], [0.446, -0.325, 2.76], [2.179, 0.118, 2.719], [1.442, -0.724, 1.337], [0.732, 3.662, 0.883], [2.063, 3.569, -1.632], [3.09, 3.52, -0.372], [-1.078, 2.267, 0.753], [-2.045, 1.648, -1.961], [-3.072, 1.661, -0.523], [-0.298, -0.135, -2.216], [0.437, -2.409, -1.665], [1.393, -3.982, -0.321], [0.575, -5.49, 0.141], [0.112, -4.656, -1.358], [-2.288, -2.492, 1.638], [-3.033, -0.198, 1.069]],
 "forces": [[39.0, -7.0, 5.0], [3.0, 134.0, -83.0], [288.0, 66.0, -150.0], [52.0, 60.0, -56.0], [-2288.0, -672.0, 130.0], [7037.0, 167.0, 2704.0], [-576.0, -450.0, 243.0], [-61.0, -39.0, 82.0], [-87.0, -64.0, -115.0], [-31.0, 16.0, 45.0], [-14.0, 16.0, -7.0], [22.0, -19.0, -7.0], [-6.0, 13.0, 12.0], [-20.0, 16.0, -3.0], [10.0, -9.0, -1.0], [-9.0, -14.0, 27.0], [23.0, -21.0, -14.0], [-5.0, 9.0, 10.0], [-10.0, 3.0, 3.0], [-6.0, -1.0, -4.0], [-4.0, -1.0, -6.0], [-68.0, -138.0, 118.0], [-658.0, -850.0, -1835.0], [-3629.0, 1779.0, -1066.0], [3.0, -3.0, 8.0], [-1.0, 6.0, -9.0], [-5.0, -3.0, -11.0], [-1.0, 2.0, 4.0], [4.0, -7.0, -6.0], [11.0, 5.0, -1.0], [2.0, 9.0, -9.0], [-4.0, -1.0, -14.0], [-9.0, -2.0, 6.0], [0.0, 3.0, -2.0]]}

**COP(=O)(OC)OCCCCC(C)=O**

Energy above the relaxed shape: 581 meV

{"atoms": ["C", "O", "P", "O", "O", "C", "O", "C", "C", "C", "C", "C", "C", "O", "H", "H", "H", "H", "H", "H", "H", "H", "H", "H", "H", "H", "H", "H", "H", "H", "H"],
 "positions": [[1.991, 2.262, -0.257], [2.296, 1.046, -0.966], [1.144, 0.041, -1.295], [-0.117, 0.633, -1.741], [1.822, -0.936, -2.325], [1.939, -0.501, -3.686], [1.046, -0.849, -0.005], [-0.045, -1.782, 0.088], [-0.114, -2.247, 1.573], [-0.574, -1.04, 2.474], [-1.811, -0.255, 2.038], [-1.503, 1.062, 1.345], [-2.511, 1.558, 0.348], [-0.501, 1.691, 1.608], [1.114, 2.735, -0.691], [1.803, 2.044, 0.789], [2.861, 2.899, -0.368], [2.28, -1.359, -4.254], [2.669, 0.303, -3.756], [0.974, -0.161, -4.055], [-0.944, -1.31, -0.311], [0.192, -2.649, -0.531], [-1.017, -2.94, 1.553], [0.689, -2.678, 1.874], [0.263, -0.347, 2.546], [-0.728, -1.456, 3.47], [-2.409, 0.031, 2.909], [-2.472, -0.854, 1.409], [-3.527, 1.312, 0.655], [-2.4, 2.628, 0.205], [-2.301, 1.061, -0.602]],
 "forces": [[-35.0, 1.0, -13.0], [16.0, 33.0, 0.0], [15.0, -37.0, 3.0], [-28.0, 2.0, 4.0], [9.0, 3.0, -23.0], [17.0, 12.0, 28.0], [45.0, 138.0, -169.0], [877.0, -760.0, 909.0], [-8322.0, 3977.0, -3158.0], [950.0, -750.0, 162.0], [139.0, -337.0, -251.0], [49.0, 26.0, -26.0], [-26.0, -4.0, 3.0], [-9.0, 2.0, 2.0], [16.0, -12.0, 11.0], [1.0, -4.0, 1.0], [22.0, 13.0, 2.0], [-1.0, -9.0, -12.0], [-7.0, -6.0, -6.0], [-6.0, -1.0, -3.0], [-87.0, -87.0, 378.0], [7.0, 64.0, -153.0], [1280.0, 280.0, 234.0], [5133.0, -2712.0, 1899.0], [-43.0, 99.0, 95.0], [-32.0, 114.0, 69.0], [41.0, -48.0, 22.0], [-31.0, 1.0, -16.0], [7.0, 3.0, -6.0], [2.0, -1.0, 3.0], [1.0, 0.0, 11.0]]}

**CNC(=S)Nc1ccc(OC)cc1**

Energy above the relaxed shape: 367 meV

{"atoms": ["C", "N", "C", "S", "N", "C", "C", "C", "C", "O", "C", "C", "C", "H", "H", "H", "H", "H", "H", "H", "H", "H", "H", "H", "H"],
 "positions": [[-2.357, 1.539, 3.026], [-1.754, 0.641, 2.065], [-1.838, -0.695, 2.172], [-2.689, -1.465, 3.382], [-1.177, -1.417, 1.221], [-0.387, -0.896, 0.167], [0.968, -1.189, 0.097], [1.75, -0.717, -0.957], [1.169, 0.08, -1.939], [1.836, 0.603, -2.997], [3.214, 0.298, -3.101], [-0.193, 0.383, -1.87], [-0.966, -0.113, -0.836], [-3.3, 1.384, 3.079], [-2.171, 2.558, 2.696], [-1.935, 1.39, 4.019], [-1.142, 1.026, 1.365], [-1.166, -2.405, 1.404], [1.421, -1.79, 0.874], [2.798, -0.968, -0.987], [3.373, -0.778, -3.195], [3.768, 0.674, -2.24], [3.563, 0.795, -3.999], [-0.629, 0.989, -2.652], [-2.027, 0.092, -0.802]],
 "forces": [[6026.0, 1013.0, -243.0], [89.0, -22.0, -104.0], [7.0, 32.0, 2.0], [7.0, 9.0, 0.0], [-12.0, -26.0, 16.0], [-24.0, -11.0, 3.0], [45.0, 4.0, -7.0], [-29.0, -9.0, 21.0], [30.0, -9.0, 12.0], [-6.0, 6.0, -8.0], [14.0, -9.0, -8.0], [-28.0, 13.0, -10.0], [17.0, 7.0, -11.0], [-6323.0, -1042.0, 328.0], [82.0, 9.0, 12.0], [111.0, 45.0, -13.0], [12.0, -25.0, 18.0], [0.0, 11.0, -10.0], [-7.0, 3.0, -7.0], [-1.0, 1.0, -4.0], [0.0, 15.0, 1.0], [-2.0, -3.0, 7.0], [-5.0, -3.0, -6.0], [8.0, -6.0, 11.0], [-10.0, 0.0, 0.0]]}

**CC=C=CN(C)C**

Energy above the relaxed shape: 10858 meV

{"atoms": ["C", "C", "C", "C", "N", "C", "C", "H", "H", "H", "H", "H", "H", "H", "H", "H", "H", "H"],
 "positions": [[1.136, 2.422, -1.364], [0.044, 1.852, -1.32], [-0.328, 0.671, -1.047], [-0.407, -0.884, -0.86], [-0.639, -1.242, 0.479], [-0.805, -0.254, 1.537], [0.105, -2.505, 0.63], [0.942, 3.332, -0.632], [2.027, 2.057, -1.136], [1.434, 2.902, -2.218], [-1.041, 2.182, -1.533], [-0.341, -1.646, -1.403], [-1.074, -0.746, 2.42], [-1.362, 0.401, 1.466], [0.308, -0.05, 1.867], [-0.625, -3.083, 1.799], [0.873, -2.528, 0.987], [-0.294, -3.409, -0.204]],
 "forces": [[8250.0, 11085.0, 1905.0], [-14813.0, -6244.0, -877.0], [9.0, -11548.0, 386.0], [-120.0, 14227.0, 6082.0], [-337.0, -1608.0, -1778.0], [13620.0, -12477.0, 1944.0], [-20909.0, -3040.0, -3544.0], [1212.0, -994.0, -1095.0], [3311.0, -2832.0, 1904.0], [-146.0, 1554.0, -2745.0], [1845.0, 1792.0, -132.0], [436.0, -5279.0, -5524.0], [-877.0, -1425.0, 1202.0], [-9134.0, 11644.0, -2614.0], [-1896.0, 1121.0, -664.0], [1955.0, 1165.0, -2864.0], [15859.0, -201.0, 6089.0], [1734.0, 3060.0, 2326.0]]}

**CN(/C=C/c1ccncc1)COC(F)(F)F**

Energy above the relaxed shape: 10696 meV

{"atoms": ["C", "N", "C", "C", "C", "C", "C", "N", "C", "C", "C", "O", "C", "F", "F", "F", "H", "H", "H", "H", "H", "H", "H", "H", "H", "H", "H"],
 "positions": [[1.552, 2.09, 1.085], [1.106, 1.626, -0.045], [-0.033, 0.656, -0.477], [-0.561, 0.187, 0.732], [-1.73, -0.593, 0.566], [-2.466, -1.334, 1.533], [-3.222, -2.241, 1.466], [-3.888, -2.397, 0.479], [-3.327, -1.72, -0.856], [-2.358, -0.761, -0.665], [2.182, 1.848, -1.246], [3.533, 0.778, -1.122], [3.178, -0.54, -1.159], [2.567, -1.07, 0.036], [4.333, -1.062, -1.313], [2.479, -0.954, -2.208], [0.67, 2.577, 1.536], [2.253, 2.824, 0.909], [1.857, 1.477, 1.724], [-0.102, 0.251, -1.463], [-0.349, 0.666, 1.685], [-1.814, -1.003, 2.573], [-3.828, -2.607, 2.428], [-3.916, -2.049, -1.711], [-2.184, -0.443, -1.49], [1.657, 1.533, -2.103], [2.416, 2.78, -1.505]],
 "forces": [[-4136.0, 5830.0, 1340.0], [480.0, -2848.0, -13773.0], [3886.0, 2118.0, 6884.0], [-931.0, 1150.0, -2744.0], [-3390.0, -2071.0, 214.0], [17425.0, 14455.0, 5873.0], [-9349.0, -8772.0, 7547.0], [-3851.0, -1810.0, -12902.0], [-2142.0, -1790.0, 5942.0], [-3107.0, -5551.0, 6186.0], [-3097.0, -6900.0, 3569.0], [-4294.0, 2455.0, 100.0], [-10.0, 1095.0, 1346.0], [1065.0, 1344.0, -2665.0], [2199.0, -2445.0, 607.0], [-1292.0, 479.0, 355.0], [347.0, 395.0, 698.0], [1560.0, 1594.0, -172.0], [2951.0, -5538.0, 5381.0], [157.0, 307.0, -290.0], [316.0, -422.0, -187.0], [-2283.0, -1449.0, -1992.0], [1931.0, 149.0, -1454.0], [489.0, 551.0, 155.0], [3216.0, 5002.0, -9469.0], [-388.0, -1157.0, -1015.0], [2249.0, 3827.0, 467.0]]}